## Vibrations (calculated, gas phase, harmonic)

### O=C(O)CCCc1ccc(C(F)(F)F)cc1, C11H11F3O2

Frequencies (harmonic, cm-1): 7, 19, 33, 42, 59, 122, 132, 192, 236, 274, 305, 350, 352, 408, 420, 443, 488, 516, 534, 584, 593, 610, 639, 646, 659, 746, 749, 792, 819, 857, 858, 868, 915, 977, 993, 1009, 1031, 1039, 1091, 1104, 1125, 1152, 1176, 1198, 1205, 1206, 1211, 1237, 1303, 1321, 1336, 1346, 1359, 1372, 1393, 1433, 1449, 1466, 1485, 1505, 1560, 1629, 1668, 1814, 3047, 3052, 3057, 3092, 3102, 3111, 3175, 3177, 3208, 3211, 3771
Zero-point energy: 541 kJ/mol
Entropy at 298.15 K (vibrations below 60 cm^-1 counted as 60): 513.3 J/(mol K)
Rotational constants (GHz): 1.129, 0.225, 0.208

### c1ccc(CS[C@H]2C[C@]34SCNC[C@H]3CC[C@H]4CO2)cc1, C17H23NOS2

Frequencies (harmonic, cm-1): 18, 26, 40, 74, 79, 122, 135, 154, 165, 180, 214, 248, 261, 282, 309, 337, 351, 366, 398, 410, 440, 449, 475, 480, 491, 542, 574, 580, 612, 627, 651, 656, 686, 704, 712, 753, 784, 796, 803, 824, 853, 860, 869, 879, 890, 917, 933, 951, 969, 980, 988, 1001, 1004, 1018, 1021, 1047, 1050, 1066, 1080, 1095, 1112, 1118, 1134, 1167, 1167, 1171, 1179, 1192, 1198, 1211, 1228, 1230, 1244, 1257, 1270, 1274, 1288, 1295, 1302, 1310, 1324, 1335, 1345, 1355, 1357, 1362, 1363, 1378, 1388, 1403, 1422, 1468, 1469, 1477, 1486, 1488, 1489, 1500, 1507, 1510, 1531, 1632, 1652, 2990, 3000, 3014, 3021, 3028, 3053, 3056, 3060, 3067, 3080, 3084, 3089, 3096, 3108, 3115, 3117, 3123, 3171, 3173, 3186, 3195, 3207, 3522
Zero-point energy: 989 kJ/mol
Entropy at 298.15 K (vibrations below 60 cm^-1 counted as 60): 578.8 J/(mol K)
Rotational constants (GHz): 0.579, 0.146, 0.138

### c1ccc(CS[C@H]2C[C@]34SCNC[C@H]3CC[C@@H]4CO2)cc1, C17H23NOS2

Frequencies (harmonic, cm-1): 20, 24, 35, 71, 87, 89, 120, 148, 187, 196, 203, 208, 269, 294, 307, 336, 341, 365, 392, 410, 431, 433, 459, 483, 528, 568, 579, 608, 619, 628, 665, 686, 693, 708, 714, 774, 788, 805, 824, 824, 844, 859, 865, 884, 889, 909, 926, 934, 941, 979, 988, 1005, 1011, 1018, 1020, 1033, 1050, 1066, 1084, 1095, 1098, 1117, 1123, 1139, 1168, 1178, 1181, 1188, 1196, 1198, 1226, 1230, 1240, 1255, 1272, 1280, 1290, 1304, 1313, 1318, 1330, 1334, 1335, 1352, 1360, 1361, 1362, 1381, 1386, 1403, 1405, 1470, 1473, 1484, 1488, 1490, 1491, 1501, 1504, 1519, 1532, 1632, 1652, 3016, 3023, 3029, 3043, 3045, 3048, 3051, 3055, 3067, 3080, 3082, 3097, 3100, 3104, 3110, 3122, 3125, 3173, 3175, 3187, 3196, 3207, 3522
Zero-point energy: 990 kJ/mol
Entropy at 298.15 K (vibrations below 60 cm^-1 counted as 60): 581.6 J/(mol K)
Rotational constants (GHz): 0.452, 0.165, 0.153

### c1ccc(CS[C@H]2C[C@]34SCNC[C@@H]3CC[C@@H]4CO2)cc1, C17H23NOS2

Frequencies (harmonic, cm-1): 22, 27, 44, 74, 79, 121, 130, 147, 166, 190, 218, 250, 270, 295, 337, 343, 348, 367, 394, 411, 414, 432, 456, 481, 495, 526, 572, 598, 628, 630, 648, 663, 682, 704, 712, 772, 787, 821, 825, 835, 843, 860, 884, 889, 903, 930, 934, 941, 954, 977, 988, 992, 1005, 1018, 1020, 1034, 1050, 1069, 1079, 1096, 1107, 1117, 1145, 1148, 1162, 1168, 1178, 1184, 1198, 1199, 1231, 1235, 1251, 1260, 1271, 1277, 1280, 1287, 1295, 1303, 1316, 1334, 1343, 1352, 1356, 1362, 1372, 1378, 1391, 1417, 1420, 1469, 1472, 1478, 1489, 1490, 1496, 1501, 1510, 1521, 1532, 1632, 1652, 2949, 2974, 3021, 3031, 3041, 3042, 3052, 3062, 3066, 3077, 3086, 3095, 3100, 3105, 3107, 3117, 3119, 3171, 3173, 3185, 3194, 3205, 3523
Zero-point energy: 990 kJ/mol
Entropy at 298.15 K (vibrations below 60 cm^-1 counted as 60): 578.1 J/(mol K)
Rotational constants (GHz): 0.515, 0.155, 0.146

### COC(=O)c1coc(-c2ccccc2)n1, C11H9NO3

Frequencies (harmonic, cm-1): 34, 54, 75, 85, 127, 157, 173, 219, 284, 320, 322, 407, 426, 428, 497, 554, 618, 625, 703, 706, 726, 775, 794, 820, 834, 864, 939, 947, 970, 997, 1012, 1017, 1042, 1045, 1081, 1105, 1153, 1175, 1182, 1186, 1199, 1229, 1293, 1320, 1352, 1369, 1373, 1480, 1485, 1497, 1507, 1525, 1604, 1624, 1638, 1662, 1777, 3067, 3149, 3184, 3186, 3196, 3205, 3213, 3216, 3309
Zero-point energy: 479 kJ/mol
Entropy at 298.15 K (vibrations below 60 cm^-1 counted as 60): 471.9 J/(mol K)
Rotational constants (GHz): 1.804, 0.279, 0.242

### CN[C@]1(N(O)CNc2cc(Cl)ccn2)CCNCO1, C11H18ClN5O2

Frequencies (harmonic, cm-1): 10, 23, 49, 75, 97, 117, 128, 155, 180, 197, 200, 212, 222, 245, 270, 317, 332, 351, 364, 410, 415, 444, 450, 461, 492, 523, 563, 569, 619, 627, 656, 669, 730, 746, 782, 809, 816, 825, 850, 854, 892, 924, 937, 976, 981, 995, 998, 1018, 1060, 1073, 1083, 1098, 1120, 1123, 1133, 1150, 1168, 1172, 1197, 1229, 1243, 1254, 1269, 1278, 1299, 1316, 1360, 1367, 1369, 1381, 1393, 1405, 1421, 1432, 1460, 1490, 1494, 1502, 1506, 1511, 1512, 1515, 1516, 1534, 1540, 1608, 1644, 3013, 3025, 3050, 3058, 3068, 3100, 3110, 3122, 3130, 3136, 3169, 3177, 3205, 3232, 3516, 3540, 3624, 3806
Zero-point energy: 807 kJ/mol
Entropy at 298.15 K (vibrations below 60 cm^-1 counted as 60): 575.2 J/(mol K)
Rotational constants (GHz): 0.798, 0.129, 0.128